## Vibrations of COC(=O)CC(=O)/C=C(/O)N(C)C, C8H13NO4 (computed, isolated molecules, harmonic)

Frequencies (harmonic, cm-1): 18, 44, 50, 65, 128, 144, 152, 169, 196, 208, 260, 265, 295, 313, 345, 370, 399, 451, 472, 535, 589, 604, 681, 692, 753, 776, 802, 920, 937, 974, 1039, 1046, 1095, 1132, 1138, 1176, 1186, 1206, 1210, 1225, 1231, 1260, 1293, 1356, 1376, 1453, 1454, 1460, 1478, 1493, 1495, 1497, 1509, 1510, 1514, 1552, 1644, 1722, 1791, 3026, 3034, 3066, 3070, 3088, 3107, 3127, 3148, 3148, 3154, 3180, 3204, 3799
Zero-point energy: 133.4 kcal/mol
Entropy at 298.15 K (vibrations below 60 cm^-1 counted as 60): 505.3 J/(mol K)
Rotational constants (GHz): 1.694, 0.376, 0.368